Enthalpies of homolysis (calculated, isolated molecules, 298.15 K, some bonds left out, machine-learned potential, ±0.6 kcal/mol)

CNC(=O)C(N)C#N

{"bond": "C-N", "radicals_formed": "[CH3] + N#CC(N)C([NH])=O", "enthalpy_of_homolysis_kcal_per_mol": 97.8}
{"bond": "C-N", "radicals_formed": "C[NH] + N#CC(N)[C]=O", "enthalpy_of_homolysis_kcal_per_mol": 100.5}
{"bond": "C-C", "radicals_formed": "CN[C]=O + N#C[CH]N", "enthalpy_of_homolysis_kcal_per_mol": 70.1}
{"bond": "C-N", "radicals_formed": "CNC(=O)[CH]C#N + [NH2]", "enthalpy_of_homolysis_kcal_per_mol": 75.3}
{"bond": "C-C", "radicals_formed": "CNC(=O)[CH]N + [C]#N", "enthalpy_of_homolysis_kcal_per_mol": 99.5}
{"bond": "C-H", "radicals_formed": "[CH2]NC(=O)C(N)C#N + [H]", "enthalpy_of_homolysis_kcal_per_mol": 93.9}
{"bond": "N-H", "radicals_formed": "C[N]C(=O)C(N)C#N + [H]", "enthalpy_of_homolysis_kcal_per_mol": 108.7}
{"bond": "C-H", "radicals_formed": "CNC(=O)[C](N)C#N + [H]", "enthalpy_of_homolysis_kcal_per_mol": 78.0}
{"bond": "N-H", "radicals_formed": "CNC(=O)C([NH])C#N + [H]", "enthalpy_of_homolysis_kcal_per_mol": 102.4}

COC(=O)C1CCCC(c2ccccc2)O1

{"bond": "C-O", "radicals_formed": "[CH3] + [O]C(=O)C1CCCC(c2ccccc2)O1", "enthalpy_of_homolysis_kcal_per_mol": 87.6}
{"bond": "C-O", "radicals_formed": "C[O] + O=[C]C1CCCC(c2ccccc2)O1", "enthalpy_of_homolysis_kcal_per_mol": 98.7}
{"bond": "C-C", "radicals_formed": "CO[C]=O + [CH]1CCCC(c2ccccc2)O1", "enthalpy_of_homolysis_kcal_per_mol": 88.0}
{"bond": "C-C", "radicals_formed": "COC(=O)C1CCC[CH]O1 + [c]1ccccc1", "enthalpy_of_homolysis_kcal_per_mol": 101.0}
{"bond": "C-H", "radicals_formed": "[CH2]OC(=O)C1CCCC(c2ccccc2)O1 + [H]", "enthalpy_of_homolysis_kcal_per_mol": 99.7}
{"bond": "C-H", "radicals_formed": "COC(=O)C1[CH]CCC(c2ccccc2)O1 + [H]", "enthalpy_of_homolysis_kcal_per_mol": 100.0}
{"bond": "C-H", "radicals_formed": "COC(=O)C1C[CH]CC(c2ccccc2)O1 + [H]", "enthalpy_of_homolysis_kcal_per_mol": 99.2}
{"bond": "C-H", "radicals_formed": "COC(=O)C1CC[CH]C(c2ccccc2)O1 + [H]", "enthalpy_of_homolysis_kcal_per_mol": 101.1}
{"bond": "C-H", "radicals_formed": "COC(=O)C1CCC[C](c2ccccc2)O1 + [H]", "enthalpy_of_homolysis_kcal_per_mol": 85.8}
{"bond": "C-H", "radicals_formed": "COC(=O)C1CCCC(c2[c]cccc2)O1 + [H]", "enthalpy_of_homolysis_kcal_per_mol": 112.2}
{"bond": "C-H", "radicals_formed": "COC(=O)C1CCCC(c2c[c]ccc2)O1 + [H]", "enthalpy_of_homolysis_kcal_per_mol": 112.6}
{"bond": "C-H", "radicals_formed": "COC(=O)C1CCCC(c2cc[c]cc2)O1 + [H]", "enthalpy_of_homolysis_kcal_per_mol": 113.0}

CC(=O)Nc1cc(-c2ccc(C)cc2)on1

{"bond": "C-C", "radicals_formed": "[CH3] + Cc1ccc(-c2cc(N[C]=O)no2)cc1", "enthalpy_of_homolysis_kcal_per_mol": 89.5}
{"bond": "C-N", "radicals_formed": "C[C]=O + Cc1ccc(-c2cc([NH])no2)cc1", "enthalpy_of_homolysis_kcal_per_mol": 86.9}
{"bond": "C-N", "radicals_formed": "CC([NH])=O + Cc1ccc(-c2c[c]no2)cc1", "enthalpy_of_homolysis_kcal_per_mol": 116.2}
{"bond": "C-C", "radicals_formed": "CC(=O)Nc1c[c]on1 + Cc1cc[c]cc1", "enthalpy_of_homolysis_kcal_per_mol": 127.4}
{"bond": "C-C", "radicals_formed": "CC(=O)Nc1cc(-c2cc[c]cc2)on1 + [CH3]", "enthalpy_of_homolysis_kcal_per_mol": 103.8}
{"bond": "C-H", "radicals_formed": "[CH2]C(=O)Nc1cc(-c2ccc(C)cc2)on1 + [H]", "enthalpy_of_homolysis_kcal_per_mol": 98.0}
{"bond": "N-H", "radicals_formed": "CC(=O)[N]c1cc(-c2ccc(C)cc2)on1 + [H]", "enthalpy_of_homolysis_kcal_per_mol": 102.2}
{"bond": "C-H", "radicals_formed": "CC(=O)Nc1[c]c(-c2ccc(C)cc2)on1 + [H]", "enthalpy_of_homolysis_kcal_per_mol": 121.7}
{"bond": "C-H", "radicals_formed": "CC(=O)Nc1cc(-c2[c]cc(C)cc2)on1 + [H]", "enthalpy_of_homolysis_kcal_per_mol": 113.1}
{"bond": "C-H", "radicals_formed": "CC(=O)Nc1cc(-c2c[c]c(C)cc2)on1 + [H]", "enthalpy_of_homolysis_kcal_per_mol": 112.7}
{"bond": "C-H", "radicals_formed": "[CH2]c1ccc(-c2cc(NC(C)=O)no2)cc1 + [H]", "enthalpy_of_homolysis_kcal_per_mol": 88.3}

COC(=O)NCS

{"bond": "C-O", "radicals_formed": "[CH3] + [O]C(=O)NCS", "enthalpy_of_homolysis_kcal_per_mol": 88.8}
{"bond": "C-O", "radicals_formed": "C[O] + O=[C]NCS", "enthalpy_of_homolysis_kcal_per_mol": 100.7}
{"bond": "C-N", "radicals_formed": "CO[C]=O + [NH]CS", "enthalpy_of_homolysis_kcal_per_mol": 101.7}
{"bond": "C-N", "radicals_formed": "COC([NH])=O + [CH2]S", "enthalpy_of_homolysis_kcal_per_mol": 90.7}
{"bond": "C-S", "radicals_formed": "[CH2]NC(=O)OC + [SH]", "enthalpy_of_homolysis_kcal_per_mol": 69.5}
{"bond": "C-H", "radicals_formed": "[CH2]OC(=O)NCS + [H]", "enthalpy_of_homolysis_kcal_per_mol": 99.4}
{"bond": "N-H", "radicals_formed": "COC(=O)[N]CS + [H]", "enthalpy_of_homolysis_kcal_per_mol": 108.1}
{"bond": "C-H", "radicals_formed": "COC(=O)N[CH]S + [H]", "enthalpy_of_homolysis_kcal_per_mol": 92.4}
{"bond": "S-H", "radicals_formed": "COC(=O)NC[S] + [H]", "enthalpy_of_homolysis_kcal_per_mol": 88.4}

C#CCOC(=O)c1cccc(C(=O)OC)c1

{"bond": "C-C", "radicals_formed": "[C]#C + [CH2]OC(=O)c1cccc(C(=O)OC)c1", "enthalpy_of_homolysis_kcal_per_mol": 121.0}
{"bond": "C-O", "radicals_formed": "C#C[CH2] + COC(=O)c1cccc(C([O])=O)c1", "enthalpy_of_homolysis_kcal_per_mol": 75.0}
{"bond": "C-O", "radicals_formed": "C#CC[O] + COC(=O)c1cccc([C]=O)c1", "enthalpy_of_homolysis_kcal_per_mol": 100.7}
{"bond": "C-C", "radicals_formed": "C#CCO[C]=O + COC(=O)c1c[c]ccc1", "enthalpy_of_homolysis_kcal_per_mol": 108.2}
{"bond": "C-C", "radicals_formed": "C#CCOC(=O)c1c[c]ccc1 + CO[C]=O", "enthalpy_of_homolysis_kcal_per_mol": 107.7}
{"bond": "C-O", "radicals_formed": "C#CCOC(=O)c1cccc([C]=O)c1 + C[O]", "enthalpy_of_homolysis_kcal_per_mol": 101.0}
{"bond": "C-O", "radicals_formed": "C#CCOC(=O)c1cccc(C([O])=O)c1 + [CH3]", "enthalpy_of_homolysis_kcal_per_mol": 88.2}
{"bond": "C-H", "radicals_formed": "[C]#CCOC(=O)c1cccc(C(=O)OC)c1 + [H]", "enthalpy_of_homolysis_kcal_per_mol": 133.8}
{"bond": "C-H", "radicals_formed": "C#C[CH]OC(=O)c1cccc(C(=O)OC)c1 + [H]", "enthalpy_of_homolysis_kcal_per_mol": 87.4}
{"bond": "C-H", "radicals_formed": "C#CCOC(=O)c1[c]ccc(C(=O)OC)c1 + [H]", "enthalpy_of_homolysis_kcal_per_mol": 114.2}
{"bond": "C-H", "radicals_formed": "C#CCOC(=O)c1c[c]cc(C(=O)OC)c1 + [H]", "enthalpy_of_homolysis_kcal_per_mol": 113.4}
{"bond": "C-H", "radicals_formed": "C#CCOC(=O)c1cc[c]c(C(=O)OC)c1 + [H]", "enthalpy_of_homolysis_kcal_per_mol": 114.1}
{"bond": "C-H", "radicals_formed": "C#CCOC(=O)c1cccc(C(=O)O[CH2])c1 + [H]", "enthalpy_of_homolysis_kcal_per_mol": 99.3}
{"bond": "C-H", "radicals_formed": "C#CCOC(=O)c1[c]c(C(=O)OC)ccc1 + [H]", "enthalpy_of_homolysis_kcal_per_mol": 115.0}

COC(=O)C1CCCC(C(C)=O)C1

{"bond": "C-O", "radicals_formed": "[CH3] + CC(=O)C1CCCC(C([O])=O)C1", "enthalpy_of_homolysis_kcal_per_mol": 87.0}
{"bond": "C-O", "radicals_formed": "C[O] + CC(=O)C1CCCC([C]=O)C1", "enthalpy_of_homolysis_kcal_per_mol": 100.2}
{"bond": "C-C", "radicals_formed": "CO[C]=O + CC(=O)C1C[CH]CCC1", "enthalpy_of_homolysis_kcal_per_mol": 92.7}
{"bond": "C-C", "radicals_formed": "COC(=O)C1C[CH]CCC1 + C[C]=O", "enthalpy_of_homolysis_kcal_per_mol": 82.4}
{"bond": "C-C", "radicals_formed": "COC(=O)C1CCCC([C]=O)C1 + [CH3]", "enthalpy_of_homolysis_kcal_per_mol": 84.4}
{"bond": "C-H", "radicals_formed": "[CH2]OC(=O)C1CCCC(C(C)=O)C1 + [H]", "enthalpy_of_homolysis_kcal_per_mol": 99.7}
{"bond": "C-H", "radicals_formed": "COC(=O)[C]1CCCC(C(C)=O)C1 + [H]", "enthalpy_of_homolysis_kcal_per_mol": 91.0}
{"bond": "C-H", "radicals_formed": "COC(=O)C1[CH]CCC(C(C)=O)C1 + [H]", "enthalpy_of_homolysis_kcal_per_mol": 100.2}
{"bond": "C-H", "radicals_formed": "COC(=O)C1C[CH]CC(C(C)=O)C1 + [H]", "enthalpy_of_homolysis_kcal_per_mol": 99.4}
{"bond": "C-H", "radicals_formed": "COC(=O)C1CC[CH]C(C(C)=O)C1 + [H]", "enthalpy_of_homolysis_kcal_per_mol": 99.8}
{"bond": "C-H", "radicals_formed": "COC(=O)C1CCC[C](C(C)=O)C1 + [H]", "enthalpy_of_homolysis_kcal_per_mol": 88.4}
{"bond": "C-H", "radicals_formed": "[CH2]C(=O)C1CCCC(C(=O)OC)C1 + [H]", "enthalpy_of_homolysis_kcal_per_mol": 96.3}
{"bond": "C-H", "radicals_formed": "COC(=O)C1[CH]C(C(C)=O)CCC1 + [H]", "enthalpy_of_homolysis_kcal_per_mol": 100.1}

CC(=O)Nc1ccc2ccccc2n1

{"bond": "C-C", "radicals_formed": "[CH3] + O=[C]Nc1ccc2ccccc2n1", "enthalpy_of_homolysis_kcal_per_mol": 88.5}
{"bond": "C-N", "radicals_formed": "C[C]=O + [NH]c1ccc2ccccc2n1", "enthalpy_of_homolysis_kcal_per_mol": 87.2}
{"bond": "C-N", "radicals_formed": "CC([NH])=O + [c]1ccc2ccccc2n1", "enthalpy_of_homolysis_kcal_per_mol": 110.1}
{"bond": "C-H", "radicals_formed": "[CH2]C(=O)Nc1ccc2ccccc2n1 + [H]", "enthalpy_of_homolysis_kcal_per_mol": 97.9}
{"bond": "N-H", "radicals_formed": "CC(=O)[N]c1ccc2ccccc2n1 + [H]", "enthalpy_of_homolysis_kcal_per_mol": 101.8}
{"bond": "C-H", "radicals_formed": "CC(=O)Nc1[c]cc2ccccc2n1 + [H]", "enthalpy_of_homolysis_kcal_per_mol": 114.0}
{"bond": "C-H", "radicals_formed": "CC(=O)Nc1c[c]c2ccccc2n1 + [H]", "enthalpy_of_homolysis_kcal_per_mol": 112.7}
{"bond": "C-H", "radicals_formed": "CC(=O)Nc1ccc2[c]cccc2n1 + [H]", "enthalpy_of_homolysis_kcal_per_mol": 112.9}
{"bond": "C-H", "radicals_formed": "CC(=O)Nc1ccc2c[c]ccc2n1 + [H]", "enthalpy_of_homolysis_kcal_per_mol": 113.2}
{"bond": "C-H", "radicals_formed": "CC(=O)Nc1ccc2cc[c]cc2n1 + [H]", "enthalpy_of_homolysis_kcal_per_mol": 112.7}
{"bond": "C-H", "radicals_formed": "CC(=O)Nc1ccc2ccc[c]c2n1 + [H]", "enthalpy_of_homolysis_kcal_per_mol": 114.7}

FC(F)(F)N1CCCCc2n[nH]cc21

{"bond": "C-F", "radicals_formed": "[F] + F[C](F)N1CCCCc2n[nH]cc21", "enthalpy_of_homolysis_kcal_per_mol": 124.9}
{"bond": "C-N", "radicals_formed": "F[C](F)F + c1[nH]nc2c1[N]CCCC2", "enthalpy_of_homolysis_kcal_per_mol": 86.8}
{"bond": "C-H", "radicals_formed": "FC(F)(F)N1[CH]CCCc2n[nH]cc21 + [H]", "enthalpy_of_homolysis_kcal_per_mol": 97.6}
{"bond": "C-H", "radicals_formed": "FC(F)(F)N1C[CH]CCc2n[nH]cc21 + [H]", "enthalpy_of_homolysis_kcal_per_mol": 98.8}
{"bond": "C-H", "radicals_formed": "FC(F)(F)N1CC[CH]Cc2n[nH]cc21 + [H]", "enthalpy_of_homolysis_kcal_per_mol": 99.4}
{"bond": "C-H", "radicals_formed": "FC(F)(F)N1CCC[CH]c2n[nH]cc21 + [H]", "enthalpy_of_homolysis_kcal_per_mol": 92.0}
{"bond": "N-H", "radicals_formed": "FC(F)(F)N1CCCCC2=N[N]C=C21 + [H]", "enthalpy_of_homolysis_kcal_per_mol": 99.4}
{"bond": "C-H", "radicals_formed": "FC(F)(F)N1CCCCc2n[nH][c]c21 + [H]", "enthalpy_of_homolysis_kcal_per_mol": 120.3}